Relaxed molecules: computed positions (Å); atoms in the order of the SMILES, hydrogens last

# CP(C)[C@@H]1CC[C@@H]1c1ccc(Cl)cc1

Bonds of each atom but hydrogen, with their lengths:
C1: P2 1.837, H15 1.089, H16 1.090, H17 1.092
P2: C1 1.837, C3 1.839, C4 1.844
C3: P2 1.839, H18 1.092, H19 1.089, H20 1.088
C4: P2 1.844, C5 1.551, C7 1.566, H21 1.092
C5: C4 1.551, C6 1.542, H22 1.089, H23 1.089
C6: C5 1.542, C7 1.542, H24 1.087, H25 1.088
C7: C4 1.566, C6 1.542, C8 1.499, H26 1.092
C8: C7 1.499, C9 1.396, C14 1.395
C9: C8 1.396, C10 1.389, H27 1.083
C10: C9 1.389, C11 1.389, H28 1.080
C11: C10 1.389, Cl12 1.732, C13 1.387
Cl12: C11 1.732
C13: C11 1.387, C14 1.391, H29 1.080
C14: C8 1.395, C13 1.391, H30 1.080

Positions:
C1 -1.652 1.196 0.970
P2 0.047 1.745 0.540
C3 0.344 2.869 1.965
C4 1.023 0.307 1.157
C5 2.545 0.531 0.959
C6 2.453 -0.256 -0.364
C7 1.146 -0.889 0.153
C8 0.008 -1.226 -0.763
C9 -0.885 -2.237 -0.404
C10 -1.997 -2.535 -1.181
C11 -2.216 -1.810 -2.345
Cl12 -3.600 -2.166 -3.324
C13 -1.339 -0.809 -2.737
C14 -0.233 -0.523 -1.944
H15 -1.988 0.430 0.272
H16 -2.328 2.047 0.892
H17 -1.700 0.799 1.986
H18 0.118 2.384 2.917
H19 1.383 3.196 1.972
H20 -0.285 3.751 1.860
H21 0.690 0.042 2.163
H22 2.901 1.559 0.909
H23 3.121 -0.007 1.711
H24 3.265 -0.932 -0.620
H25 2.271 0.419 -1.198
H26 1.394 -1.776 0.739
H27 -0.712 -2.799 0.506
H28 -2.686 -3.316 -0.894
H29 -1.524 -0.261 -3.649
H30 0.436 0.268 -2.250

# CN(C)CC#CCC#N

Bonds of each atom but hydrogen, with their lengths:
C1: N2 1.454, H10 1.090, H11 1.099, H12 1.088
N2: C1 1.454, C3 1.454, C4 1.453
C3: N2 1.454, H13 1.089, H14 1.099, H15 1.089
C4: N2 1.453, C5 1.477, H16 1.090, H17 1.090
C5: C4 1.477, C6 1.205
C6: C5 1.205, C7 1.463
C7: C6 1.463, C8 1.467, H18 1.090, H19 1.091
C8: C7 1.467, N9 1.156
N9: C8 1.156

Positions:
C1 -0.805 -0.910 -1.775
N2 -1.626 -0.042 -0.947
C3 -2.008 -0.714 0.285
C4 -0.970 1.228 -0.685
C5 0.296 1.119 0.068
C6 1.320 0.961 0.684
C7 2.565 0.774 1.430
C8 2.831 -0.641 1.711
N9 3.049 -1.753 1.939
H10 -0.545 -0.392 -2.698
H11 0.122 -1.221 -1.274
H12 -1.375 -1.801 -2.029
H13 -2.578 -1.608 0.038
H14 -1.141 -1.012 0.891
H15 -2.639 -0.055 0.879
H16 -0.773 1.717 -1.639
H17 -1.658 1.863 -0.127
H18 3.409 1.176 0.869
H19 2.525 1.308 2.380